Calculated bonds broken and formed (gas phase, 298.15 K, bond dissociation enthalpies in kcal/mol, ±0.5 kcal/mol):

C#CCCC(N)S(C)=O + C → C#CCC + CC(N)S(C)=O; broken C-C in C#CCCC(N)S(C)=O 77.9, C-H in C 104.7; formed C-C in C#CCC 78.9, C-H in CC(N)S(C)=O 100.1; ΔH 182.6 - 179.0 = 3.6 kcal/mol

C=C(C)CC(N)C(=O)O + CCl → C=C(C)C + NC(CCl)C(=O)O; broken C-C in C=C(C)CC(N)C(=O)O 100.3, C-Cl in CCl 83.6; formed C-C in C=C(C)C 99.2, C-Cl in NC(CCl)C(=O)O 85.2; ΔH 183.9 - 184.4 = -0.5 kcal/mol